Effects of one substituent (computed, gas phase, 298.15 K, from a machine-learned potential, ±2 kJ/mol):

**Bond dissociation enthalpy**

substituent	molecule	product	bond dissociation enthalpy (kJ/mol)
cyano	N#CCOC(=O)COS(=O)(=O)O	[CH2]C#N + [O]C(=O)COS(=O)(=O)O	339
phenyl	O=C(COS(=O)(=O)O)OCc1ccccc1	[O]C(=O)COS(=O)(=O)O + [CH2]c1ccccc1	351
nitro	O=C(COS(=O)(=O)O)OC[N+](=O)[O-]	[O]C(=O)COS(=O)(=O)O + [CH2][N+](=O)[O-]	383
methylsulfonyl	CS(=O)(=O)COC(=O)COS(=O)(=O)O	[CH2]S(C)(=O)=O + [O]C(=O)COS(=O)(=O)O	394
H	COC(=O)COS(=O)(=O)O	[CH3] + [O]C(=O)COS(=O)(=O)O	396
methyl	CCOC(=O)COS(=O)(=O)O	[CH2]C + [O]C(=O)COS(=O)(=O)O	406
benzyl	O=C(COS(=O)(=O)O)OCCc1ccccc1	[O]C(=O)COS(=O)(=O)O + [CH2]Cc1ccccc1	408
fluoro	O=C(COS(=O)(=O)O)OCF	[O]C(=O)COS(=O)(=O)O + [CH2]F	415

substituent	molecule	product	bond dissociation enthalpy (kJ/mol)
dimethylamino	CN(C)c1ccc(N)[nH]1	CN(C)C1=CC=C(N)[N]1 + [H]	277
hydroxy	Nc1ccc(O)[nH]1	NC1=CC=C(O)[N]1 + [H]	280
amino	Nc1ccc(N)[nH]1	NC1=CC=C(N)[N]1 + [H]	281
methoxy	COc1ccc(N)[nH]1	COC1=CC=C(N)[N]1 + [H]	285
fluoro	Nc1ccc(F)[nH]1	NC1=CC=C(F)[N]1 + [H]	296
acetamido	CC(=O)Nc1ccc(N)[nH]1	CC(=O)NC1=CC=C(N)[N]1 + [H]	300
acetoxy	CC(=O)Oc1ccc(N)[nH]1	CC(=O)OC1=CC=C(N)[N]1 + [H]	307
cyclopropyl	Nc1ccc(C2CC2)[nH]1	NC1=CC=C(C2CC2)[N]1 + [H]	310
phenyl	Nc1ccc(-c2ccccc2)[nH]1	NC1=CC=C(c2ccccc2)[N]1 + [H]	310
chloro	Nc1ccc(Cl)[nH]1	NC1=CC=C(Cl)[N]1 + [H]	311
mercapto	Nc1ccc(S)[nH]1	NC1=CC=C(S)[N]1 + [H]	311
methylthio	CSc1ccc(N)[nH]1	CSC1=CC=C(N)[N]1 + [H]	313
bromo	Nc1ccc(Br)[nH]1	NC1=CC=C(Br)[N]1 + [H]	314
vinyl	C=Cc1ccc(N)[nH]1	C=CC1=CC=C(N)[N]1 + [H]	315
tert-butyl	CC(C)(C)c1ccc(N)[nH]1	CC(C)(C)C1=CC=C(N)[N]1 + [H]	319
hydroxymethyl	Nc1ccc(CO)[nH]1	NC1=CC=C(CO)[N]1 + [H]	319
isopropyl	CC(C)c1ccc(N)[nH]1	CC(C)C1=CC=C(N)[N]1 + [H]	319
ethyl	CCc1ccc(N)[nH]1	CCC1=CC=C(N)[N]1 + [H]	320
methyl	Cc1ccc(N)[nH]1	CC1=CC=C(N)[N]1 + [H]	320
benzyl	Nc1ccc(Cc2ccccc2)[nH]1	NC1=CC=C(Cc2ccccc2)[N]1 + [H]	322
ethynyl	C#Cc1ccc(N)[nH]1	C#CC1=CC=C(N)[N]1 + [H]	325
aminomethyl	NCc1ccc(N)[nH]1	NCC1=CC=C(N)[N]1 + [H]	326
carbamoyl	NC(=O)c1ccc(N)[nH]1	NC(=O)C1=CC=C(N)[N]1 + [H]	329
H	Nc1ccc[nH]1	NC1=CC=C[N]1 + [H]	329
cyano	N#Cc1ccc(N)[nH]1	N#CC1=CC=C(N)[N]1 + [H]	331
trifluoromethyl	Nc1ccc(C(F)(F)F)[nH]1	NC1=CC=C(C(F)(F)F)[N]1 + [H]	332
methylsulfonyl	CS(=O)(=O)c1ccc(N)[nH]1	CS(=O)(=O)C1=CC=C(N)[N]1 + [H]	340
nitro	Nc1ccc([N+](=O)[O-])[nH]1	NC1=CC=C([N+](=O)[O-])[N]1 + [H]	342
acetyl	CC(=O)c1ccc(N)[nH]1	CC(=O)C1=CC=C(N)[N]1 + [H]	343
formyl	Nc1ccc(C=O)[nH]1	NC1=CC=C(C=O)[N]1 + [H]	345
methoxycarbonyl	COC(=O)c1ccc(N)[nH]1	COC(=O)C1=CC=C(N)[N]1 + [H]	349
carboxy	Nc1ccc(C(=O)O)[nH]1	NC1=CC=C(C(=O)O)[N]1 + [H]	350

**Deprotonation enthalpy**

substituent	molecule	product	deprotonation enthalpy (kJ/mol)
dihydroxyboryl	O=CCCCB(O)O	O=C[CH-]CCB(O)O	1445
carbamoyl	NC(=O)CCCC=O	NC(=O)CC[CH-]C=O	1448
acetamido	CC(=O)NCCCC=O	CC(=O)NCC[CH-]C=O	1448
methylsulfonyloxy	CS(=O)(=O)OCCCC=O	CS(=O)(=O)OCC[CH-]C=O	1450
methylsulfonyl	CS(=O)(=O)CCCC=O	CS(=O)(=O)CC[CH-]C=O	1460
2-hydroxyethyl	O=CCCCCCO	O=C[CH-]CCCCO	1461
hydroxymethyl	O=CCCCCO	O=C[CH-]CCCO	1468
nitro	O=CCCC[N+](=O)[O-]	O=C[CH-]CC[N+](=O)[O-]	1468
4-nitrophenyl	O=CCCCc1ccc([N+](=O)[O-])cc1	O=C[CH-]CCc1ccc([N+](=O)[O-])cc1	1470
hydroxy	O=CCCCO	O=C[CH-]CCO	1470
4-cyanophenyl	N#Cc1ccc(CCCC=O)cc1	N#Cc1ccc(CC[CH-]C=O)cc1	1472
cyano	N#CCCCC=O	N#CCC[CH-]C=O	1474
methylsulfinyl	CS(=O)CCCC=O	CS(=O)CC[CH-]C=O	1475
trifluoromethoxy	O=CCCCOC(F)(F)F	O=C[CH-]CCOC(F)(F)F	1481
dimethoxyphosphoryl	COP(=O)(CCCC=O)OC	COP(=O)(CC[CH-]C=O)OC	1484
trifluoromethyl	O=CCCCC(F)(F)F	O=C[CH-]CCC(F)(F)F	1486
chloro	O=CCCCCl	O=C[CH-]CCCl	1488
aminomethyl	NCCCCC=O	NCCC[CH-]C=O	1493
acetoxy	CC(=O)OCCCC=O	CC(=O)OCC[CH-]C=O	1495
acetyl	CC(=O)CCCC=O	CC(=O)CC[CH-]C=O	1496
phenoxy	O=CCCCOc1ccccc1	O=C[CH-]CCOc1ccccc1	1496
mercapto	O=CCCCS	O=C[CH-]CCS	1499
methylthio	CSCCCC=O	CSCC[CH-]C=O	1501
methoxycarbonyl	COC(=O)CCCC=O	COC(=O)CC[CH-]C=O	1502
amino	NCCCC=O	NCC[CH-]C=O	1504
phenyl	O=CCCCc1ccccc1	O=C[CH-]CCc1ccccc1	1506
dimethylphosphino	CP(C)CCCC=O	CP(C)CC[CH-]C=O	1509
ethynyl	C#CCCCC=O	C#CCC[CH-]C=O	1511
allyl	C=CCCCCC=O	C=CCCC[CH-]C=O	1512
methoxymethyl	COCCCCC=O	COCCC[CH-]C=O	1512
propynyl	CC#CCCCC=O	CC#CCC[CH-]C=O	1513
benzyl	O=CCCCCc1ccccc1	O=C[CH-]CCCc1ccccc1	1513
4-aminophenyl	Nc1ccc(CCCC=O)cc1	Nc1ccc(CC[CH-]C=O)cc1	1513
tert-butyl	CC(C)(C)CCCC=O	CC(C)(C)CC[CH-]C=O	1514
methoxy	COCCCC=O	COCC[CH-]C=O	1515
vinyl	C=CCCCC=O	C=CCC[CH-]C=O	1515
isopropyl	CC(C)CCCC=O	CC(C)CC[CH-]C=O	1519
cyclopropyl	O=CCCCC1CC1	O=C[CH-]CCC1CC1	1520
dimethylamino	CN(C)CCCC=O	CN(C)CC[CH-]C=O	1520
H	CCCC=O	CC[CH-]C=O	1527